## Calculated conformers (gas phase, atoms numbered as in the SMILES, hydrogens last, machine-learned potential, ±0.1 kcal/mol)

### CCO[C@@H]1CCCC[C@H]1CNc1ccsn1

conformer: shape, ΔE (kcal/mol)
- 1: C1-C2-O3-C4 -168°; C2-O3-C4-C5 -69°; C8-C9-C10-N11 -157°; C9-C10-N11-C12 76°; C10-N11-C12-C13 -167°; O3 on C4 equatorial; C10 on C9 equatorial; hydrogen bond N11-H···O3 2.18 Å, 0.00
- 2: C1-C2-O3-C4 -174°; C2-O3-C4-C5 -88°; C8-C9-C10-N11 62°; C9-C10-N11-C12 124°; C10-N11-C12-C13 171°; O3 on C4 equatorial; C10 on C9 equatorial, 1.75
- 3: C1-C2-O3-C4 -171°; C2-O3-C4-C5 -75°; C8-C9-C10-N11 -60°; C9-C10-N11-C12 107°; C10-N11-C12-C13 167°; O3 on C4 equatorial; C10 on C9 equatorial, 2.24
- 4: C1-C2-O3-C4 -170°; C2-O3-C4-C5 -72°; C8-C9-C10-N11 -57°; C9-C10-N11-C12 -84°; C10-N11-C12-C13 -169°; O3 on C4 equatorial; C10 on C9 equatorial, 2.95
- 5: C1-C2-O3-C4 111°; C2-O3-C4-C5 -68°; C8-C9-C10-N11 59°; C9-C10-N11-C12 82°; C10-N11-C12-C13 38°; O3 on C4 equatorial; C10 on C9 equatorial, 3.07

### c1cc(NC2CCCC2)c2cnccc2c1

- 1: C2-C3-N4-C5 -8°; C3-N4-C5-C6 -166°, 0.00
- 2: C2-C3-N4-C5 -9°; C3-N4-C5-C6 77°, 0.02
- 3: C2-C3-N4-C5 14°; C3-N4-C5-C6 -180°, 0.37
- 4: C2-C3-N4-C5 14°; C3-N4-C5-C6 -178°, 0.44

### C[Si](C)(C)c1onnc1C(=O)Oc1ccc(/C=N/O)nn1

- 1: C1-Si2-C5-O6 0°; N8-C9-C10-O11 6°; C9-C10-O12-C13 -178°; C10-O12-C13-C14 -49°; C15-C16-C17-N18 0°, 0.00
- 2: C1-Si2-C5-O6 117°; N8-C9-C10-O11 -176°; C9-C10-O12-C13 174°; C10-O12-C13-C14 107°; C15-C16-C17-N18 0°, 0.34
- 3: C1-Si2-C5-O6 1°; N8-C9-C10-O11 178°; C9-C10-O12-C13 -176°; C10-O12-C13-C14 -100°; C15-C16-C17-N18 0°, 0.37
- 4: C1-Si2-C5-O6 117°; N8-C9-C10-O11 -177°; C9-C10-O12-C13 180°; C10-O12-C13-C14 65°; C15-C16-C17-N18 -1°, 0.49

### C[Si](C)(C)c1onnc1C(=O)Oc1ccc(/C=N\O)nn1

- 1: C1-Si2-C5-O6 117°; N8-C9-C10-O11 6°; C9-C10-O12-C13 -177°; C10-O12-C13-C14 -47°; C15-C16-C17-N18 -3°, 0.00
- 2: C1-Si2-C5-O6 119°; N8-C9-C10-O11 -178°; C9-C10-O12-C13 173°; C10-O12-C13-C14 112°; C15-C16-C17-N18 2°, 0.29
- 3: C1-Si2-C5-O6 118°; N8-C9-C10-O11 -177°; C9-C10-O12-C13 173°; C10-O12-C13-C14 107°; C15-C16-C17-N18 -3°, 0.31
- 4: C1-Si2-C5-O6 1°; N8-C9-C10-O11 177°; C9-C10-O12-C13 179°; C10-O12-C13-C14 -67°; C15-C16-C17-N18 -1°, 0.49
- 5: C1-Si2-C5-O6 121°; N8-C9-C10-O11 176°; C9-C10-O12-C13 -173°; C10-O12-C13-C14 -107°; C15-C16-C17-N18 -180°; hydrogen bond O19-H···N20 1.75 Å, 0.63

### C=C[C@@H]1C[C@@H]2SCN[C@@]2(CO)SCO1

- 1: C1-C2-C3-C4 -111°; N8-C9-C10-O11 171°; C9-C10-O11-H27 -48°, 0.00
- 2: C1-C2-C3-C4 124°; N8-C9-C10-O11 171°; C9-C10-O11-H27 -48°, 0.16
- 3: C1-C2-C3-C4 -114°; N8-C9-C10-O11 56°; C9-C10-O11-H27 -36°; hydrogen bond O11-H···N8 2.22 Å, 0.56
- 4: C1-C2-C3-C4 -6°; N8-C9-C10-O11 56°; C9-C10-O11-H27 -36°; hydrogen bond O11-H···N8 2.22 Å, 1.27
- 5: C1-C2-C3-C4 133°; N8-C9-C10-O11 52°; C9-C10-O11-H27 62°, 2.42

### C=C[C@@H]1C[C@H]2SCN[C@]2(CO)SCO1

- 1: C1-C2-C3-C4 117°; N8-C9-C10-O11 -46°; C9-C10-O11-H27 26°; hydrogen bond O11-H···N8 2.10 Å, 0.00
- 2: C1-C2-C3-C4 -111°; N8-C9-C10-O11 -50°; C9-C10-O11-H27 30°; hydrogen bond O11-H···N8 2.16 Å, 0.45
- 3: C1-C2-C3-C4 -15°; N8-C9-C10-O11 -49°; C9-C10-O11-H27 29°; hydrogen bond O11-H···N8 2.14 Å, 1.12
- 4: C1-C2-C3-C4 127°; N8-C9-C10-O11 -53°; C9-C10-O11-H27 -57°, 2.07
- 5: C1-C2-C3-C4 126°; N8-C9-C10-O11 -172°; C9-C10-O11-H27 172°, 2.60